# Vibrations of C[Si](C)(C)[C@@H]1C[C@H]1/C=C/c1ccccc1, C14H20Si, computed (gas phase, harmonic)

Harmonic vibrations (cm^-1): 8, 21, 34, 57, 102, 113, 138, 146, 162, 166, 175, 195, 207, 245, 252, 285, 318, 350, 387, 408, 490, 516, 604, 605, 628, 674, 678, 700, 701, 703, 759, 762, 767, 830, 843, 854, 859, 861, 865, 876, 892, 926, 931, 978, 980, 985, 1002, 1017, 1050, 1066, 1080, 1099, 1117, 1172, 1189, 1201, 1215, 1241, 1262, 1287, 1288, 1295, 1305, 1326, 1338, 1361, 1420, 1458, 1460, 1460, 1470, 1471, 1477, 1485, 1497, 1534, 1626, 1651, 1703, 3026, 3027, 3028, 3108, 3109, 3111, 3111, 3112, 3113, 3121, 3132, 3136, 3141, 3153, 3172, 3181, 3190, 3198, 3209, 3220
Zero-point energy: 779.1 kJ/mol
Entropy at 298.15 K (vibrations below 60 cm^-1 counted as 60): 561.7 J/(mol K)
Rotational constants (GHz): 1.419, 0.175, 0.171